**Conformers of NC(=O)[C@H]1CC[C@@H]2CCCCCC[C@H]2NC1, computed (gas phase, atoms numbered as in the SMILES, hydrogens last, ±0.004 eV)**

| conformer | shape | ΔE (eV) |
| --- | --- | --- |
| 1 | H17-N1-C2-O3 -6°; N1-C2-C4-C5 -80°; hydrogen bond N1-H···N15 2.18 Å | 0.000 |
| 2 | H17-N1-C2-O3 -1°; N1-C2-C4-C5 130° | 0.099 |
| 3 | H17-N1-C2-O3 -174°; N1-C2-C4-C5 73° | 0.118 |
| 4 | H17-N1-C2-O3 -173°; N1-C2-C4-C5 -35° | 0.136 |
| 5 | H17-N1-C2-O3 5°; N1-C2-C4-C5 164° | 0.148 |